# Conformers (computed, isolated molecules, atoms numbered as in the SMILES, hydrogens last, ±0.4 kJ/mol)

## C#C/C=C\C=N/CCl

conformer: shape, ΔE (kJ/mol)
1: C3-C4-C5-N6 -177°; C5-N6-C7-Cl8 -74°, 0.0
2: C3-C4-C5-N6 -180°; C5-N6-C7-Cl8 180°, 5.1
3: C3-C4-C5-N6 -55°; C5-N6-C7-Cl8 -135°, 13.6
4: C3-C4-C5-N6 -60°; C5-N6-C7-Cl8 -41°, 17.3

14
C#C/C=C\C=N/CCl conformer 1, 0.0 kJ/mol
C -3.0458 1.7353 -0.1462
C -1.9348 1.5577 0.2927
C -0.6336 1.3836 0.8426
C 0.2301 0.4171 0.4728
C -0.0949 -0.5632 -0.5575
N 0.6154 -1.5520 -0.9553
C 1.8790 -1.7935 -0.3027
Cl 3.1287 -0.5978 -0.7859
H -4.0217 1.8832 -0.5377
H -0.3405 2.0894 1.6086
H 1.1992 0.3859 0.9482
H -1.0557 -0.4352 -1.0477
H 2.2626 -2.7561 -0.6155
H 1.8120 -1.7543 0.7836

14
C#C/C=C\C=N/CCl conformer 2, 5.1 kJ/mol
C -2.5158 -1.7119 -1.7926
C -1.9004 -1.4955 -0.7765
C -1.1957 -1.2652 0.4382
C -0.1905 -0.3778 0.5759
C 0.2845 0.4528 -0.5261
N 1.2260 1.3182 -0.4961
C 1.9199 1.5208 0.7475
Cl 3.1849 2.7592 0.5493
H -3.0510 -1.8935 -2.6918
H -1.5056 -1.8519 1.2926
H 0.2763 -0.2836 1.5461
H -0.2207 0.3205 -1.4784
H 2.4301 0.6200 1.0826
H 1.2580 1.8879 1.5292

14
C#C/C=C\C=N/CCl conformer 3, 13.6 kJ/mol
C 2.0915 -0.9995 -1.0043
C 0.9281 -0.7527 -1.2142
C -0.4403 -0.4873 -1.4997
C -1.1723 0.4771 -0.9165
C -0.7065 1.4298 0.1092
N -0.1491 1.2085 1.2349
C 0.0722 -0.1426 1.6657
Cl -0.4111 -0.2860 3.3790
H 3.1174 -1.2045 -0.8200
H -0.8939 -1.0933 -2.2730
H -2.1796 0.6373 -1.2816
H -0.8971 2.4762 -0.1217
H 1.1334 -0.3652 1.6188
H -0.4926 -0.8979 1.1235

14
C#C/C=C\C=N/CCl conformer 4, 17.3 kJ/mol
C -0.3733 -2.4832 0.2771
C -0.5228 -1.4107 0.8131
C -0.7019 -0.1639 1.4737
C -0.7902 1.0185 0.8461
C -0.7955 1.1938 -0.6199
N 0.0709 0.8891 -1.5001
C 1.3462 0.3101 -1.2071
Cl 2.2292 0.9592 0.2271
H -0.2536 -3.4254 -0.1980
H -0.7757 -0.1951 2.5525
H -0.9837 1.9047 1.4377
H -1.7018 1.6558 -1.0098
H 1.2434 -0.7620 -1.0524
H 2.0088 0.5093 -2.0401

## C#C/C=C/C=N/COC

1: C3-C4-C5-N6 180°; C5-N6-C7-O8 -9°; N6-C7-O8-C9 -83°, 0.0
2: C3-C4-C5-N6 180°; C5-N6-C7-O8 0°; N6-C7-O8-C9 179°, 0.3
3: C3-C4-C5-N6 -179°; C5-N6-C7-O8 131°; N6-C7-O8-C9 69°, 4.4
4: C3-C4-C5-N6 -1°; C5-N6-C7-O8 0°; N6-C7-O8-C9 -180°, 10.0
5: C3-C4-C5-N6 -2°; C5-N6-C7-O8 129°; N6-C7-O8-C9 68°, 13.5

18
C#C/C=C/C=N/COC conformer 1, 0.0 kJ/mol
C 1.9220 2.5653 -3.7635
C 1.6407 1.8713 -2.8157
C 1.3329 1.0371 -1.7066
C 0.3073 1.2642 -0.8672
C 0.0365 0.3821 0.2555
N -0.9403 0.6169 1.0395
C -1.1543 -0.2746 2.1590
O -0.3827 -1.4470 2.1978
C -0.9267 -2.4839 1.4028
H 2.1611 3.1821 -4.5936
H 1.9739 0.1780 -1.5461
H -0.3495 2.1130 -1.0011
H 0.7022 -0.4719 0.3984
H -2.2196 -0.5233 2.1722
H -0.9199 0.2869 3.0629
H -1.9303 -2.7470 1.7459
H -0.9790 -2.2045 0.3479
H -0.2740 -3.3447 1.5120

18
C#C/C=C/C=N/COC conformer 2, 0.3 kJ/mol
C -0.6758 -3.6235 -3.7529
C -0.7051 -2.7772 -2.8918
C -0.7737 -1.7843 -1.8771
C 0.3078 -1.2418 -1.2911
C 0.1788 -0.2334 -0.2530
N 1.2222 0.2606 0.2899
C 1.0650 1.2498 1.3114
O -0.2773 1.5605 1.5971
C -0.3689 2.5260 2.6199
H -0.6373 -4.3680 -4.5085
H -1.7626 -1.4637 -1.5708
H 1.3081 -1.5417 -1.5727
H -0.8266 0.0719 0.0345
H 1.5973 2.1510 0.9844
H 1.5628 0.8760 2.2141
H 0.1146 3.4617 2.3251
H -1.4239 2.7090 2.7980
H 0.0946 2.1670 3.5435

18
C#C/C=C/C=N/COC conformer 3, 4.4 kJ/mol
C 0.1449 3.9140 -3.3282
C 0.3715 3.2122 -2.3718
C 0.6636 2.4122 -1.2344
C 0.1426 1.1902 -1.0268
C 0.4821 0.4163 0.1543
N 0.0044 -0.7492 0.3431
C 0.4359 -1.4354 1.5454
O -0.6499 -1.9625 2.2451
C -1.2703 -3.0335 1.5575
H -0.0641 4.5248 -4.1708
H 1.3480 2.8308 -0.5058
H -0.5423 0.7420 -1.7332
H 1.1689 0.8841 0.8704
H 0.9527 -0.7669 2.2397
H 1.1163 -2.2380 1.2351
H -1.6764 -2.7056 0.6014
H -0.5555 -3.8435 1.3843
H -2.0725 -3.3919 2.1949

18
C#C/C=C/C=N/COC conformer 4, 10.0 kJ/mol
C -2.6967 -4.4575 -0.3111
C -2.0293 -3.4677 -0.1252
C -1.2395 -2.3130 0.1218
C -1.1281 -1.2984 -0.7520
C -0.3156 -0.1054 -0.4929
N 0.3254 0.0322 0.5996
C 1.1031 1.2141 0.8037
O 1.0576 2.1159 -0.2751
C 1.8423 3.2575 -0.0145
H -3.2839 -5.3250 -0.4812
H -0.7061 -2.2550 1.0620
H -1.6542 -1.3427 -1.6960
H -0.2845 0.6534 -1.2713
H 2.1384 0.9027 0.9878
H 0.7336 1.7012 1.7141
H 1.7577 3.9115 -0.8768
H 2.8927 2.9899 0.1326
H 1.4871 3.7863 0.8745

## C#C/C=C\C=N/COC

1: C3-C4-C5-N6 -178°; C5-N6-C7-O8 -173°; N6-C7-O8-C9 -65°, 0.0
2: C3-C4-C5-N6 -179°; C5-N6-C7-O8 -58°; N6-C7-O8-C9 -68°, 3.2
3: C3-C4-C5-N6 178°; C5-N6-C7-O8 -52°; N6-C7-O8-C9 -68°, 3.2
4: C3-C4-C5-N6 180°; C5-N6-C7-O8 -180°; N6-C7-O8-C9 -180°, 8.8

18
C#C/C=C\C=N/COC conformer 1, 0.0 kJ/mol
C -4.2947 -0.0836 -0.9908
C -3.2400 0.4562 -1.2245
C -2.0230 1.1284 -1.5290
C -0.8129 0.7609 -1.0639
C -0.6170 -0.3879 -0.1832
N 0.4838 -0.7867 0.3271
C 1.7029 -0.0609 0.0304
O 2.8179 -0.7213 0.5467
C 2.8070 -0.7613 1.9598
H -5.2174 -0.5642 -0.7793
H -2.1028 1.9916 -2.1764
H 0.0443 1.3495 -1.3579
H -1.5092 -0.9581 0.0610
H 1.8721 0.0058 -1.0447
H 1.6363 0.9519 0.4533
H 2.7980 0.2522 2.3742
H 1.9381 -1.3058 2.3288
H 3.7166 -1.2668 2.2685

18
C#C/C=C\C=N/COC conformer 2, 3.2 kJ/mol
C -0.4981 4.0931 0.6808
C 0.2048 3.1728 0.3374
C 1.0677 2.1231 -0.0893
C 0.8414 0.8111 0.1200
C -0.3324 0.3303 0.8468
N -0.6480 -0.8786 1.1216
C 0.2427 -1.9412 0.6600
O 0.4560 -1.9609 -0.7291
C -0.7142 -2.3152 -1.4439
H -1.1215 4.8956 0.9888
H 1.9602 2.4278 -0.6198
H 1.5478 0.0929 -0.2663
H -1.0066 1.1019 1.2109
H 1.2249 -1.8330 1.1231
H -0.1965 -2.8889 0.9778
H -1.0871 -3.2887 -1.1146
H -1.5019 -1.5720 -1.3119
H -0.4393 -2.3701 -2.4925

18
C#C/C=C\C=N/COC conformer 3, 3.2 kJ/mol
C -0.7058 3.1569 2.5928
C -0.6286 2.7314 1.4650
C -0.5684 2.2728 0.1179
C 0.0250 1.1293 -0.2784
C 0.7113 0.2437 0.6609
N 1.2868 -0.8731 0.4213
C 1.2745 -1.3905 -0.9436
O 0.0054 -1.4628 -1.5450
C -0.8163 -2.4454 -0.9421
H -0.7695 3.5204 3.5884
H -1.0483 2.9019 -0.6200
H -0.0089 0.8586 -1.3220
H 0.7502 0.5943 1.6896
H 1.8855 -0.7509 -1.5827
H 1.7202 -2.3868 -0.9111
H -0.3427 -3.4294 -0.9939
H -1.0227 -2.2065 0.1025
H -1.7477 -2.4639 -1.4995

18
C#C/C=C\C=N/COC conformer 4, 8.8 kJ/mol
C -3.7778 1.1086 -2.4714
C -3.2691 0.5489 -1.5299
C -2.7178 -0.1267 -0.4048
C -1.4070 -0.1462 -0.0935
C -0.3889 0.5347 -0.8895
N 0.8680 0.5677 -0.6650
C 1.3851 -0.1254 0.4826
O 2.7709 0.0759 0.5046
C 3.3534 -0.5796 1.6054
H -4.2157 1.6047 -3.3017
H -3.4206 -0.6524 0.2279
H -1.1030 -0.6929 0.7880
H -0.7449 1.0691 -1.7658
H 0.9413 0.2637 1.4109
H 1.1689 -1.2024 0.4205
H 2.9475 -0.2078 2.5519
H 3.1901 -1.6614 1.5579
H 4.4195 -0.3786 1.5720

## C#C/C=C/C=N\P(C)C

1: C3-C4-C5-N6 -174°; C5-N6-P7-C8 74°, 0.0
2: C3-C4-C5-N6 -25°; C5-N6-P7-C8 -59°, 13.0
3: C3-C4-C5-N6 180°; C5-N6-P7-C8 -51°, 37.0

19
C#C/C=C/C=N\P(C)C conformer 1, 0.0 kJ/mol
C 1.9959 4.0565 -1.4697
C 1.8669 2.8562 -1.5043
C 1.7251 1.4445 -1.5691
C 1.1166 0.7121 -0.6184
C 1.0157 -0.7382 -0.7413
N 0.3826 -1.5446 0.0225
P -0.4962 -0.9971 1.4092
C -1.9551 -0.2427 0.5862
C -1.2394 -2.5996 1.8685
H 2.1070 5.1115 -1.4298
H 2.1306 0.9484 -2.4438
H 0.7104 1.1915 0.2634
H 1.5577 -1.1706 -1.5848
H -2.3395 -0.8967 -0.1970
H -2.7320 -0.0825 1.3337
H -1.6945 0.7216 0.1535
H -1.9576 -2.4428 2.6736
H -0.4574 -3.2641 2.2305
H -1.7368 -3.0634 1.0172

19
C#C/C=C/C=N\P(C)C conformer 2, 13.0 kJ/mol
C 3.5571 2.0671 -1.5004
C 2.6713 1.5954 -0.8278
C 1.6395 1.0043 -0.0498
C 0.6597 1.7188 0.5328
C -0.3815 1.1592 1.4045
N -0.8667 -0.0204 1.4670
P -0.4900 -1.4013 0.5360
C -0.8651 -0.8807 -1.1872
C -2.0211 -2.3401 0.8687
H 4.3347 2.4895 -2.0869
H 1.6830 -0.0712 0.0825
H 0.6674 2.7972 0.4324
H -0.7787 1.8772 2.1239
H -0.0527 -0.3061 -1.6239
H -1.7805 -0.2883 -1.2170
H -1.0066 -1.7822 -1.7833
H -2.0497 -2.6008 1.9243
H -2.0121 -3.2599 0.2839
H -2.9080 -1.7576 0.6202

19
C#C/C=C/C=N\P(C)C conformer 3, 37.0 kJ/mol
C 2.6073 2.9773 1.3482
C 1.5083 2.6506 0.9688
C 0.2079 2.2916 0.5238
C -0.1399 1.0405 0.1702
C -1.5071 0.7696 -0.2749
N -2.0579 -0.3143 -0.6568
P -1.3774 -1.9137 -0.8042
C 0.1539 -1.6590 -1.7942
C -0.6606 -2.2229 0.8624
H 3.5753 3.2577 1.6825
H -0.5311 3.0832 0.4715
H 0.5889 0.2484 0.2206
H -2.1439 1.6601 -0.2674
H 0.9070 -1.0198 -1.3384
H 0.5891 -2.6441 -1.9675
H -0.1242 -1.2464 -2.7634
H -0.2539 -3.2349 0.8575
H -1.4645 -2.1929 1.5968
H 0.1230 -1.5309 1.1647

## C#C/C=C\C=N\P(C)C

1: C3-C4-C5-N6 179°; C5-N6-P7-C8 31°, 0.0
2: C3-C4-C5-N6 -180°; C5-N6-P7-C8 -130°, 4.0
3: C3-C4-C5-N6 10°; C5-N6-P7-C8 -119°, 22.6

19
C#C/C=C\C=N\P(C)C conformer 1, 0.0 kJ/mol
C -2.6476 -2.1629 -2.0540
C -2.0308 -2.4471 -1.0548
C -1.3296 -2.8186 0.1274
C -0.3246 -2.1028 0.6685
C 0.1675 -0.8545 0.1106
N 1.1122 -0.2161 0.6903
P 1.8243 1.1972 0.0465
C 0.4725 2.0102 -0.8931
C 1.7756 2.2051 1.5703
H -3.1849 -1.9102 -2.9341
H -1.6423 -3.7390 0.6018
H 0.1601 -2.4503 1.5704
H -0.3143 -0.5113 -0.8088
H 0.3052 1.5097 -1.8456
H 0.7768 3.0350 -1.1071
H -0.4590 2.0267 -0.3241
H 2.1723 3.1966 1.3551
H 2.4057 1.7358 2.3231
H 0.7607 2.2965 1.9579

19
C#C/C=C\C=N\P(C)C conformer 2, 4.0 kJ/mol
C 1.3664 -4.1106 0.8584
C 1.7618 -3.0144 1.1757
C 2.2638 -1.7428 1.5739
C 1.7163 -0.5648 1.2183
C 0.5354 -0.4522 0.3741
N 0.0644 0.6971 0.0665
P -1.3557 0.6970 -0.9535
C -0.7487 1.9023 -2.1891
C -2.3652 1.8364 0.0617
H 1.0080 -5.0694 0.5761
H 3.1434 -1.7510 2.2036
H 2.1563 0.3615 1.5601
H 0.0855 -1.3871 0.0254
H -0.3140 2.7743 -1.7010
H 0.0017 1.4318 -2.8220
H -1.5820 2.2119 -2.8203
H -1.7866 2.7120 0.3553
H -3.2352 2.1483 -0.5166
H -2.7157 1.3199 0.9535

19
C#C/C=C\C=N\P(C)C conformer 3, 22.6 kJ/mol
C -0.9081 -2.5783 -1.5589
C -1.5934 -1.5845 -1.5076
C -2.4998 -0.4922 -1.5323
C -2.3938 0.6675 -0.8545
C -1.3155 1.0610 0.0540
N -0.2302 0.3998 0.1770
P 0.9426 1.0364 1.3012
C 2.2899 1.3055 0.0905
C 1.5038 -0.5671 1.9783
H -0.2704 -3.4266 -1.5758
H -3.3715 -0.6315 -2.1594
H -3.1950 1.3854 -0.9702
H -1.5005 1.9766 0.6283
H 2.0612 2.1740 -0.5248
H 2.4156 0.4323 -0.5496
H 3.2166 1.5024 0.6300
H 0.7341 -0.9788 2.6286
H 2.4049 -0.4092 2.5712
H 1.7094 -1.2728 1.1738

## C#C/C=C/C=N/c1ccc(N)cc1

1: C3-C4-C5-N6 -5°; C5-N6-C7-C8 -35°; C9-C10-N11-H20 -156°, 0.0
2: C3-C4-C5-N6 -179°; C5-N6-C7-C8 -93°; C9-C10-N11-H20 -28°, 0.9